## Isomers, computed (isolated molecules, 298.15 K)

### C11H15N (±0.9 kJ/mol)

isomer: ΔH relative to the lowest isomer listed (kJ/mol)
- CC/N=C/CCc1ccccc1: 0.0
- CC/N=C\CCc1ccccc1: 12.4

### C11H20O (±0.9 kJ/mol)

- CC(C)(C)[C@@H]1CC[C@@H]2CC[C@@H]2O1: 0.0
- CC(C)(C)[C@@H]1CC[C@H]2CC[C@H]2O1: 2.5
- CC(C)(C)[C@@H]1CC[C@H]2CC[C@@H]2O1: 31.7
- CC(C)(C)[C@@H]1CC[C@@H]2CC[C@H]2O1: 47.2

### C8H11NO3 (±2 kJ/mol)

- O=C(O)Cc1ccc(CCO)[nH]1: 0.0
- CC(=O)CC[C@@H](C#N)OC(C)=O: 35.0
- CC(C)(C)c1ccc([N+](=O)[O-])o1: 344.4